Conformers (calculated, isolated molecules, atoms numbered as in the SMILES, hydrogens last, from a machine-learned potential, ±0.4 kJ/mol)

**O=C(O[C@@H]1CCNC1)[C@@H]1C[C@@H]2CNCC[C@H]2CO1**

conformer: shape, relative energy (kJ/mol)
- 1: O1-C2-O3-C4 -3°; C2-O3-C4-C5 -79°; O1-C2-C9-C10 -89°; C2 on C9 equatorial; C12 on C11 equatorial; C15 on C16 equatorial; C10 on C11 equatorial; C17 on C16 equatorial, 0.00
- 2: O1-C2-O3-C4 -2°; C2-O3-C4-C5 -78°; O1-C2-C9-C10 101°; C2 on C9 equatorial; C12 on C11 equatorial; C15 on C16 equatorial; C10 on C11 equatorial; C17 on C16 equatorial, 1.75
- 3: O1-C2-O3-C4 -2°; C2-O3-C4-C5 -77°; O1-C2-C9-C10 107°; C2 on C9 equatorial; C12 on C11 equatorial; C15 on C16 equatorial; C10 on C11 equatorial; C17 on C16 equatorial, 1.84
- 4: O1-C2-O3-C4 -2°; C2-O3-C4-C5 -167°; O1-C2-C9-C10 97°; C2 on C9 equatorial; C12 on C11 equatorial; C15 on C16 equatorial; C10 on C11 equatorial; C17 on C16 equatorial, 1.88
- 5: O1-C2-O3-C4 1°; C2-O3-C4-C5 -174°; O1-C2-C9-C10 -9°; C2 on C9 equatorial; C12 on C11 equatorial; C15 on C16 equatorial; C10 on C11 equatorial; C17 on C16 equatorial, 6.61

**O=C(O[C@@H]1CCNC1)[C@@H]1C[C@H]2CNCC[C@@H]2CO1**

- 1: O1-C2-O3-C4 3°; C2-O3-C4-C5 -175°; O1-C2-C9-C10 5°, 0.00
- 2: O1-C2-O3-C4 0°; C2-O3-C4-C5 -172°; O1-C2-C9-C10 123°, 2.14
- 3: O1-C2-O3-C4 -2°; C2-O3-C4-C5 -74°; O1-C2-C9-C10 105°, 3.85
- 4: O1-C2-O3-C4 -3°; C2-O3-C4-C5 -168°; O1-C2-C9-C10 104°, 4.17
- 5: O1-C2-O3-C4 4°; C2-O3-C4-C5 -173°; O1-C2-C9-C10 32°, 6.37